**Conformers of CC(=O)O[C@H]1CCCC[C@@H]1C(F)(F)F (computed, isolated molecules, atoms numbered as in the SMILES, hydrogens last, ±0.1 kcal/mol)**

| conformer | shape | energy above the lowest (kcal/mol) |
| --- | --- | --- |
| 1 | C1-C2-O4-C5 179°; C2-O4-C5-C6 87°; C9-C10-C11-F12 51°; O4 on C5 equatorial; C11 on C10 equatorial | 0.00 |
| 2 | C1-C2-O4-C5 -178°; C2-O4-C5-C6 -68°; C9-C10-C11-F12 51°; O4 on C5 equatorial; C11 on C10 equatorial | 1.30 |
| 3 | C1-C2-O4-C5 178°; C2-O4-C5-C6 85°; C9-C10-C11-F12 -57° | 4.24 |
| 4 | C1-C2-O4-C5 179°; C2-O4-C5-C6 82°; C9-C10-C11-F12 165° | 6.11 |
| 5 | C1-C2-O4-C5 -177°; C2-O4-C5-C6 -65°; C9-C10-C11-F12 56° | 6.92 |